Electron affinities of radicals, computed (isolated molecules, 298.15 K, ±3 kJ/mol):

radical: anion; electron affinity (kJ/mol)
- CC(C)C1CCCCC1C[NH]: CC(C)C1CCCCC1C[NH-]; 85.5
- C=CC1=NC(Cl)=C[N]1: C=Cc1nc(Cl)c[n-]1; 267.2
- Cc1ccc(C([O])C(O)CS(C)(=O)=O)cc1: Cc1ccc(C([O-])C(O)CS(C)(=O)=O)cc1; 314.3
- Cc1ccc(C(O)C([O])CS(C)(=O)=O)cc1: Cc1ccc(C(O)C([O-])CS(C)(=O)=O)cc1; 308.9
- Cc1ccc(C(O)C(O)[CH]S(C)(=O)=O)cc1: Cc1ccc(C(O)C(O)[CH-]S(C)(=O)=O)cc1; 250.6
- [CH2]S(=O)(=O)CC(O)C(O)c1ccc(C)cc1: [CH2-]S(=O)(=O)CC(O)C(O)c1ccc(C)cc1; 267.1